## Enthalpies of isomers, calculated (isolated molecules, 298.15 K, ±0.02 eV)

### C5H9NO4

isomer: relative enthalpy (eV)
- CCN(C(=O)O)C(=O)OC: 0.000
- CON(CC(C)=O)C(=O)O: 2.533
- CC(=O)CN(CO)C(=O)O: 0.582

### C7H11NO2

- CO/C=C/C=C/NC(C)=O: 0.663
- C=CC/C=C\OCC(N)=O: 0.800
- O=C(O)[C@@H]1CN[C@H]2C[C@H]2C1: 0.261
- C=C[C@@H](C)N/C=C\C(=O)O: 0.000

### C10H16N6O4

- NN(CCO)[C@@H]1C[C@@H](OCc2ncnnc2/C=N\O)O1: 0.215
- NN(CCO)[C@@H]1C[C@@H](OCc2ncnnc2/C=N/O)O1: 0.071
- NN(CCO)[C@@H]1C[C@H](OCc2ncnnc2/C=N\O)O1: 0.100
- NN(CCO)[C@@H]1C[C@H](OCc2ncnnc2/C=N/O)O1: 0.000